Electron affinities of radicals, calculated (gas phase, 298.15 K, from a machine-learned potential, ±3 kJ/mol)

radical,anion,electron affinity (kJ/mol)
CC(C)(C)CC(=O)Nc1cccc(C[NH])c1,CC(C)(C)CC(=O)Nc1cccc(C[NH-])c1,119
CC(C)(C)[CH]C(=O)Nc1cccc(CN)c1,CC(C)(C)[CH-]C(=O)Nc1cccc(CN)c1,191
CC(C)(C)[CH]C(=O)Nc1cccc(CO)c1,CC(C)(C)[CH-]C(=O)Nc1cccc(CO)c1,191
CC(C)(C)[CH]C(=O)Nc1cccc(F)c1,CC(C)(C)[CH-]C(=O)Nc1cccc(F)c1,197
CC(C)(C)CC(=O)Nc1cccc(C[O])c1,CC(C)(C)CC(=O)Nc1cccc(C[O-])c1,226
CC(C)(C)CC(=O)[N]c1cccc(CN)c1,CC(C)(C)CC(=O)[N-]c1cccc(CN)c1,272
CC(C)(C)CC(=O)[N]c1cccc(CO)c1,CC(C)(C)CC(=O)[N-]c1cccc(CO)c1,279
CC(C)(C)CC(=O)[N]c1cccc(F)c1,CC(C)(C)CC(=O)[N-]c1cccc(F)c1,287